Bond dissociation enthalpies (computed, isolated molecules, 298.15 K, ±2 kJ/mol)

**CCc1nc(C(=O)O)cs1**

bond,radicals formed,bond dissociation enthalpy (kJ/mol)
C-H,CCc1nc(C(=O)O)[c]s1 + [H],505
O-H,CCc1nc(C([O])=O)cs1 + [H],465
C-O,CCc1nc([C]=O)cs1 + [OH],464
C-C,CCc1n[c]cs1 + O=[C]O,453
C-C,[CH2]C + O=C(O)c1cs[c]n1,442
C-H,[CH2]Cc1nc(C(=O)O)cs1 + [H],426
C-H,C[CH]c1nc(C(=O)O)cs1 + [H],360
C-C,[CH3] + [CH2]c1nc(C(=O)O)cs1,325

**CCc1nc(C(=O)OC)cs1**

bond,radicals formed,bond dissociation enthalpy (kJ/mol)
C-H,CCc1nc(C(=O)OC)[c]s1 + [H],501
C-C,CCc1n[c]cs1 + CO[C]=O,450
C-C,[CH2]C + COC(=O)c1cs[c]n1,435
C-H,[CH2]Cc1nc(C(=O)OC)cs1 + [H],426
C-O,CCc1nc([C]=O)cs1 + C[O],419
C-H,[CH2]OC(=O)c1csc(CC)n1 + [H],414
C-O,CCc1nc(C([O])=O)cs1 + [CH3],367
C-H,C[CH]c1nc(C(=O)OC)cs1 + [H],360
C-C,[CH3] + [CH2]c1nc(C(=O)OC)cs1,325

**CCc1nc(C(C)C)cs1**

bond,radicals formed,bond dissociation enthalpy (kJ/mol)
C-H,CCc1nc(C(C)C)[c]s1 + [H],494
C-C,CCc1n[c]cs1 + C[CH]C,438
C-C,[CH2]C + CC(C)c1cs[c]n1,431
C-H,[CH2]C(C)c1csc(CC)n1 + [H],428
C-H,[CH2]Cc1nc(C(C)C)cs1 + [H],428
C-H,CCc1nc([C](C)C)cs1 + [H],360
C-H,C[CH]c1nc(C(C)C)cs1 + [H],357
C-C,C[CH]c1csc(CC)n1 + [CH3],324
C-C,[CH3] + [CH2]c1nc(C(C)C)cs1,321

**CCc1nc(C(F)(F)F)cs1**

bond,radicals formed,bond dissociation enthalpy (kJ/mol)
C-F,CCc1nc([C](F)F)cs1 + [F],504
C-H,CCc1nc(C(F)(F)F)[c]s1 + [H],502
C-C,CCc1n[c]cs1 + F[C](F)F,465
C-C,[CH2]C + FC(F)(F)c1cs[c]n1,440
C-H,[CH2]Cc1nc(C(F)(F)F)cs1 + [H],428
C-H,C[CH]c1nc(C(F)(F)F)cs1 + [H],361
C-C,[CH3] + [CH2]c1nc(C(F)(F)F)cs1,327

**CCc1nc(C)cs1**

bond,radicals formed,bond dissociation enthalpy (kJ/mol)
C-H,CCc1nc(C)[c]s1 + [H],495
C-C,CCc1n[c]cs1 + [CH3],446
C-C,[CH2]C + Cc1cs[c]n1,432
C-H,[CH2]Cc1nc(C)cs1 + [H],428
C-H,[CH2]c1csc(CC)n1 + [H],378
C-H,C[CH]c1nc(C)cs1 + [H],357
C-C,[CH3] + [CH2]c1nc(C)cs1,321

**CCc1nc(C2CC2)cs1**

bond,radicals formed,bond dissociation enthalpy (kJ/mol)
C-H,CCc1nc(C2CC2)[c]s1 + [H],496
C-C,CCc1n[c]cs1 + [CH]1CC1,488
C-H,CCc1nc(C2[CH]C2)cs1 + [H],455
C-C,[CH2]C + [c]1nc(C2CC2)cs1,432
C-H,[CH2]Cc1nc(C2CC2)cs1 + [H],429
C-H,CCc1nc([C]2CC2)cs1 + [H],420
C-H,C[CH]c1nc(C2CC2)cs1 + [H],356
C-C,[CH3] + [CH2]c1nc(C2CC2)cs1,320

**CCc1nc(C=O)cs1**

bond,radicals formed,bond dissociation enthalpy (kJ/mol)
C-H,CCc1nc(C=O)[c]s1 + [H],502
C-C,[CH2]C + O=Cc1cs[c]n1,437
C-H,[CH2]Cc1nc(C=O)cs1 + [H],426
C-C,CCc1n[c]cs1 + [CH]=O,421
C-H,CCc1nc([C]=O)cs1 + [H],386
C-H,C[CH]c1nc(C=O)cs1 + [H],361
C-C,[CH3] + [CH2]c1nc(C=O)cs1,325

**CCc1nc(Cc2ccccc2)cs1**

bond,radicals formed,bond dissociation enthalpy (kJ/mol)
C-H,CCc1nc(Cc2ccccc2)[c]s1 + [H],498
C-H,CCc1nc(Cc2cc[c]cc2)cs1 + [H],472
C-H,CCc1nc(Cc2[c]cccc2)cs1 + [H],472
C-H,CCc1nc(Cc2c[c]ccc2)cs1 + [H],471
C-C,[CH2]C + [c]1nc(Cc2ccccc2)cs1,432
C-H,[CH2]Cc1nc(Cc2ccccc2)cs1 + [H],428
C-C,CCc1n[c]cs1 + [CH2]c1ccccc1,395
C-C,[CH2]c1csc(CC)n1 + [c]1ccccc1,384
C-H,C[CH]c1nc(Cc2ccccc2)cs1 + [H],358
C-H,CCc1nc([CH]c2ccccc2)cs1 + [H],348
C-C,[CH3] + [CH2]c1nc(Cc2ccccc2)cs1,322